Conformers of NCC(O)(O)O (computed, gas phase, atoms numbered as in the SMILES, hydrogens last, machine-learned potential, ±0.1 kcal/mol)

conformer: shape | ΔE (kcal/mol)
1: H7-N1-C2-C3 -75°; N1-C2-C3-O4 -171°; C2-C3-O4-H11 97°; C2-C3-O5-H12 36°; C2-C3-O6-H13 -178°; hydrogen bond O5-H···N1 2.13 Å | 0.00
2: H7-N1-C2-C3 79°; N1-C2-C3-O4 -71°; C2-C3-O4-H11 135°; C2-C3-O5-H12 166°; C2-C3-O6-H13 -31°; hydrogen bond O6-H···N1 2.08 Å | 0.87
3: H7-N1-C2-C3 59°; N1-C2-C3-O4 58°; C2-C3-O4-H11 95°; C2-C3-O5-H12 62°; C2-C3-O6-H13 168° | 2.93
4: H7-N1-C2-C3 56°; N1-C2-C3-O4 -55°; C2-C3-O4-H11 -85°; C2-C3-O5-H12 -132°; C2-C3-O6-H13 -156° | 2.99